Isomers of C13H16S, computed (isolated molecules, 298.15 K, ±1 kJ/mol)

isomer: ΔH relative to the lowest isomer listed (kJ/mol)
- C=C[C@H](C)S/C=C\c1ccc(C)cc1: 2
- C=C[C@H](C)S/C=C/c1ccc(C)cc1: 0